## Reaction enthalpies from bond strengths, computed (isolated molecules, 298.15 K, bond dissociation enthalpies in kcal/mol, ±0.5 kcal/mol)

OCCCBC(F)F + Cl (hydrogen chloride) -> OCCCl + CBC(F)F; broken C-C in OCCCBC(F)F 80.7, Cl-H in Cl (hydrogen chloride) 103.0; formed C-Cl in OCCCl 86.0, C-H in CBC(F)F 94.6; ΔH 183.7 - 180.6 = 3.1 kcal/mol